**Effects of one substituent (calculated, gas phase, 298.15 K, ±0.02 eV)**

**Bond dissociation enthalpy**

{"substituent": "benzyl", "molecule": "CCC(N)C(=O)OCCc1ccccc1", "product": "CCC([NH])C(=O)OCCc1ccccc1 + [H]", "bond_dissociation_enthalpy_ev": 4.371}
{"substituent": "cyclopropyl", "molecule": "CCC(N)C(=O)OCC1CC1", "product": "CCC([NH])C(=O)OCC1CC1 + [H]", "bond_dissociation_enthalpy_ev": 4.366}
{"substituent": "methylsulfonyl", "molecule": "CCC(N)C(=O)OCS(C)(=O)=O", "product": "CCC([NH])C(=O)OCS(C)(=O)=O + [H]", "bond_dissociation_enthalpy_ev": 4.393}
{"substituent": "isopropyl", "molecule": "CCC(N)C(=O)OCC(C)C", "product": "CCC([NH])C(=O)OCC(C)C + [H]", "bond_dissociation_enthalpy_ev": 4.379}
{"substituent": "fluoro", "molecule": "CCC(N)C(=O)OCF", "product": "CCC([NH])C(=O)OCF + [H]", "bond_dissociation_enthalpy_ev": 4.403}
{"substituent": "mercapto", "molecule": "CCC(N)C(=O)OCS", "product": "CCC([NH])C(=O)OCS + [H]", "bond_dissociation_enthalpy_ev": 4.390}
{"substituent": "cyano", "molecule": "CCC(N)C(=O)OCC#N", "product": "CCC([NH])C(=O)OCC#N + [H]", "bond_dissociation_enthalpy_ev": 4.395}
{"substituent": "carbamoyl", "molecule": "CCC(N)C(=O)OCC(N)=O", "product": "CCC([NH])C(=O)OCC(N)=O + [H]", "bond_dissociation_enthalpy_ev": 4.378}
{"substituent": "carboxy", "molecule": "CCC(N)C(=O)OCC(=O)O", "product": "CCC([NH])C(=O)OCC(=O)O + [H]", "bond_dissociation_enthalpy_ev": 4.366}
{"substituent": "methoxycarbonyl", "molecule": "CCC(N)C(=O)OCC(=O)OC", "product": "CCC([NH])C(=O)OCC(=O)OC + [H]", "bond_dissociation_enthalpy_ev": 4.379}
{"substituent": "ethyl", "molecule": "CCCOC(=O)C(N)CC", "product": "CCCOC(=O)C([NH])CC + [H]", "bond_dissociation_enthalpy_ev": 4.356}
{"substituent": "amino", "molecule": "CCC(N)C(=O)OCN", "product": "CCC([NH])C(=O)OCN + [H]", "bond_dissociation_enthalpy_ev": 4.450}
{"substituent": "hydroxymethyl", "molecule": "CCC(N)C(=O)OCCO", "product": "CCC([NH])C(=O)OCCO + [H]", "bond_dissociation_enthalpy_ev": 4.405}
{"substituent": "nitro", "molecule": "CCC(N)C(=O)OC[N+](=O)[O-]", "product": "CCC([NH])C(=O)OC[N+](=O)[O-] + [H]", "bond_dissociation_enthalpy_ev": 4.401}
{"substituent": "formyl", "molecule": "CCC(N)C(=O)OCC=O", "product": "CCC([NH])C(=O)OCC=O + [H]", "bond_dissociation_enthalpy_ev": 4.445}
{"substituent": "ethynyl", "molecule": "C#CCOC(=O)C(N)CC", "product": "C#CCOC(=O)C([NH])CC + [H]", "bond_dissociation_enthalpy_ev": 4.390}
{"substituent": "acetyl", "molecule": "CCC(N)C(=O)OCC(C)=O", "product": "CCC([NH])C(=O)OCC(C)=O + [H]", "bond_dissociation_enthalpy_ev": 4.377}
{"substituent": "tert-butyl", "molecule": "CCC(N)C(=O)OCC(C)(C)C", "product": "CCC([NH])C(=O)OCC(C)(C)C + [H]", "bond_dissociation_enthalpy_ev": 4.360}
{"substituent": "chloro", "molecule": "CCC(N)C(=O)OCCl", "product": "CCC([NH])C(=O)OCCl + [H]", "bond_dissociation_enthalpy_ev": 4.390}
{"substituent": "H", "molecule": "CCC(N)C(=O)OC", "product": "CCC([NH])C(=O)OC + [H]", "bond_dissociation_enthalpy_ev": 4.374}
{"substituent": "acetoxy", "molecule": "CCC(N)C(=O)OCOC(C)=O", "product": "CCC([NH])C(=O)OCOC(C)=O + [H]", "bond_dissociation_enthalpy_ev": 4.395}
{"substituent": "bromo", "molecule": "CCC(N)C(=O)OCBr", "product": "CCC([NH])C(=O)OCBr + [H]", "bond_dissociation_enthalpy_ev": 4.408}
{"substituent": "trifluoromethyl", "molecule": "CCC(N)C(=O)OCC(F)(F)F", "product": "CCC([NH])C(=O)OCC(F)(F)F + [H]", "bond_dissociation_enthalpy_ev": 4.418}
{"substituent": "phenyl", "molecule": "CCC(N)C(=O)OCc1ccccc1", "product": "CCC([NH])C(=O)OCc1ccccc1 + [H]", "bond_dissociation_enthalpy_ev": 4.359}
{"substituent": "methyl", "molecule": "CCOC(=O)C(N)CC", "product": "CCOC(=O)C([NH])CC + [H]", "bond_dissociation_enthalpy_ev": 4.369}
{"substituent": "hydroxy", "molecule": "CCC(N)C(=O)OCO", "product": "CCC([NH])C(=O)OCO + [H]", "bond_dissociation_enthalpy_ev": 4.387}
{"substituent": "acetamido", "molecule": "CCC(N)C(=O)OCNC(C)=O", "product": "CCC([NH])C(=O)OCNC(C)=O + [H]", "bond_dissociation_enthalpy_ev": 4.350}
{"substituent": "vinyl", "molecule": "C=CCOC(=O)C(N)CC", "product": "C=CCOC(=O)C([NH])CC + [H]", "bond_dissociation_enthalpy_ev": 4.395}
{"substituent": "dimethylamino", "molecule": "CCC(N)C(=O)OCN(C)C", "product": "CCC([NH])C(=O)OCN(C)C + [H]", "bond_dissociation_enthalpy_ev": 4.353}
{"substituent": "aminomethyl", "molecule": "CCC(N)C(=O)OCCN", "product": "CCC([NH])C(=O)OCCN + [H]", "bond_dissociation_enthalpy_ev": 4.389}
{"substituent": "methylthio", "molecule": "CCC(N)C(=O)OCSC", "product": "CCC([NH])C(=O)OCSC + [H]", "bond_dissociation_enthalpy_ev": 4.374}
{"substituent": "methoxy", "molecule": "CCC(N)C(=O)OCOC", "product": "CCC([NH])C(=O)OCOC + [H]", "bond_dissociation_enthalpy_ev": 4.373}

**Deprotonation enthalpy**

{"substituent": "phenyl", "molecule": "O=C(OCc1ccccc1)C(O)F", "product": "O=C(OCc1ccccc1)[C-](O)F", "deprotonation_enthalpy_ev": 16.148}
{"substituent": "aminomethyl", "molecule": "NCCOC(=O)C(O)F", "product": "NCCOC(=O)[C-](O)F", "deprotonation_enthalpy_ev": 16.224}
{"substituent": "formyl", "molecule": "O=CCOC(=O)C(O)F", "product": "O=CCOC(=O)[C-](O)F", "deprotonation_enthalpy_ev": 15.869}
{"substituent": "cyano", "molecule": "N#CCOC(=O)C(O)F", "product": "N#CCOC(=O)[C-](O)F", "deprotonation_enthalpy_ev": 15.737}
{"substituent": "methylsulfonyl", "molecule": "CS(=O)(=O)COC(=O)C(O)F", "product": "CS(=O)(=O)COC(=O)[C-](O)F", "deprotonation_enthalpy_ev": 15.455}
{"substituent": "chloro", "molecule": "O=C(OCCl)C(O)F", "product": "O=C(OCCl)[C-](O)F", "deprotonation_enthalpy_ev": 15.787}
{"substituent": "ethyl", "molecule": "CCCOC(=O)C(O)F", "product": "CCCOC(=O)[C-](O)F", "deprotonation_enthalpy_ev": 16.331}
{"substituent": "dimethylamino", "molecule": "CN(C)COC(=O)C(O)F", "product": "CN(C)COC(=O)[C-](O)F", "deprotonation_enthalpy_ev": 16.266}
{"substituent": "nitro", "molecule": "O=C(OC[N+](=O)[O-])C(O)F", "product": "O=C(OC[N+](=O)[O-])[C-](O)F", "deprotonation_enthalpy_ev": 15.593}
{"substituent": "carbamoyl", "molecule": "NC(=O)COC(=O)C(O)F", "product": "NC(=O)COC(=O)[C-](O)F", "deprotonation_enthalpy_ev": 15.637}
{"substituent": "bromo", "molecule": "O=C(OCBr)C(O)F", "product": "O=C(OCBr)[C-](O)F", "deprotonation_enthalpy_ev": 15.699}
{"substituent": "acetamido", "molecule": "CC(=O)NCOC(=O)C(O)F", "product": "CC(=O)NCOC(=O)[C-](O)F", "deprotonation_enthalpy_ev": 15.812}
{"substituent": "mercapto", "molecule": "O=C(OCS)C(O)F", "product": "O=C(OCS)[C-](O)F", "deprotonation_enthalpy_ev": 15.976}
{"substituent": "benzyl", "molecule": "O=C(OCCc1ccccc1)C(O)F", "product": "O=C(OCCc1ccccc1)[C-](O)F", "deprotonation_enthalpy_ev": 16.161}
{"substituent": "ethynyl", "molecule": "C#CCOC(=O)C(O)F", "product": "C#CCOC(=O)[C-](O)F", "deprotonation_enthalpy_ev": 16.203}
{"substituent": "H", "molecule": "COC(=O)C(O)F", "product": "COC(=O)[C-](O)F", "deprotonation_enthalpy_ev": 16.361}
{"substituent": "hydroxy", "molecule": "O=C(OCO)C(O)F", "product": "O=C(OCO)[C-](O)F", "deprotonation_enthalpy_ev": 15.874}
{"substituent": "methylthio", "molecule": "CSCOC(=O)C(O)F", "product": "CSCOC(=O)[C-](O)F", "deprotonation_enthalpy_ev": 16.108}
{"substituent": "vinyl", "molecule": "C=CCOC(=O)C(O)F", "product": "C=CCOC(=O)[C-](O)F", "deprotonation_enthalpy_ev": 16.244}
{"substituent": "methyl", "molecule": "CCOC(=O)C(O)F", "product": "CCOC(=O)[C-](O)F", "deprotonation_enthalpy_ev": 16.340}
{"substituent": "tert-butyl", "molecule": "CC(C)(C)COC(=O)C(O)F", "product": "CC(C)(C)COC(=O)[C-](O)F", "deprotonation_enthalpy_ev": 16.267}
{"substituent": "fluoro", "molecule": "O=C(OCF)C(O)F", "product": "O=C(OCF)[C-](O)F", "deprotonation_enthalpy_ev": 15.898}
{"substituent": "isopropyl", "molecule": "CC(C)COC(=O)C(O)F", "product": "CC(C)COC(=O)[C-](O)F", "deprotonation_enthalpy_ev": 16.273}
{"substituent": "acetoxy", "molecule": "CC(=O)OCOC(=O)C(O)F", "product": "CC(=O)OCOC(=O)[C-](O)F", "deprotonation_enthalpy_ev": 15.936}
{"substituent": "methoxycarbonyl", "molecule": "COC(=O)COC(=O)C(O)F", "product": "COC(=O)COC(=O)[C-](O)F", "deprotonation_enthalpy_ev": 16.089}
{"substituent": "carboxy", "molecule": "O=C(O)COC(=O)C(O)F", "product": "O=C(O)COC(=O)[C-](O)F", "deprotonation_enthalpy_ev": 15.218}
{"substituent": "trifluoromethyl", "molecule": "O=C(OCC(F)(F)F)C(O)F", "product": "O=C(OCC(F)(F)F)[C-](O)F", "deprotonation_enthalpy_ev": 15.850}
{"substituent": "hydroxymethyl", "molecule": "O=C(OCCO)C(O)F", "product": "O=C(OCCO)[C-](O)F", "deprotonation_enthalpy_ev": 15.771}
{"substituent": "cyclopropyl", "molecule": "O=C(OCC1CC1)C(O)F", "product": "O=C(OCC1CC1)[C-](O)F", "deprotonation_enthalpy_ev": 16.306}
{"substituent": "methoxy", "molecule": "COCOC(=O)C(O)F", "product": "COCOC(=O)[C-](O)F", "deprotonation_enthalpy_ev": 16.087}
{"substituent": "acetyl", "molecule": "CC(=O)COC(=O)C(O)F", "product": "CC(=O)COC(=O)[C-](O)F", "deprotonation_enthalpy_ev": 15.905}
{"substituent": "amino", "molecule": "NCOC(=O)C(O)F", "product": "NCOC(=O)[C-](O)F", "deprotonation_enthalpy_ev": 16.289}

**Proton affinity**

{"substituent": "amino", "molecule": "CN(C)c1nccc(N)n1", "product": "CN(C)c1nccc(N)[nH+]1", "proton_affinity_ev": 9.887}
{"substituent": "trifluoromethoxy", "molecule": "CN(C)c1nccc(OC(F)(F)F)n1", "product": "CN(C)c1nccc(OC(F)(F)F)[nH+]1", "proton_affinity_ev": 9.395}
{"substituent": "methoxycarbonyl", "molecule": "COC(=O)c1ccnc(N(C)C)n1", "product": "COC(=O)c1ccnc(N(C)C)[nH+]1", "proton_affinity_ev": 9.995}
{"substituent": "ethyl", "molecule": "CCc1ccnc(N(C)C)n1", "product": "CCc1ccnc(N(C)C)[nH+]1", "proton_affinity_ev": 9.990}
{"substituent": "cyano", "molecule": "CN(C)c1nccc(C#N)n1", "product": "CN(C)c1nccc(C#N)[nH+]1", "proton_affinity_ev": 9.318}
{"substituent": "isopropyl", "molecule": "CC(C)c1ccnc(N(C)C)n1", "product": "CC(C)c1ccnc(N(C)C)[nH+]1", "proton_affinity_ev": 10.017}
{"substituent": "acetamido", "molecule": "CC(=O)Nc1ccnc(N(C)C)n1", "product": "CC(=O)Nc1ccnc(N(C)C)[nH+]1", "proton_affinity_ev": 10.105}
{"substituent": "mercapto", "molecule": "CN(C)c1nccc(S)n1", "product": "CN(C)c1nccc(S)[nH+]1", "proton_affinity_ev": 9.696}
{"substituent": "carbamoyl", "molecule": "CN(C)c1nccc(C(N)=O)n1", "product": "CN(C)c1nccc(C(N)=O)[nH+]1", "proton_affinity_ev": 9.809}
{"substituent": "fluoro", "molecule": "CN(C)c1nccc(F)n1", "product": "CN(C)c1nccc(F)[nH+]1", "proton_affinity_ev": 9.354}
{"substituent": "methylsulfonyl", "molecule": "CN(C)c1nccc(S(C)(=O)=O)n1", "product": "CN(C)c1nccc(S(C)(=O)=O)[nH+]1", "proton_affinity_ev": 9.570}
{"substituent": "2-thienyl", "molecule": "CN(C)c1nccc(-c2cccs2)n1", "product": "CN(C)c1nccc(-c2cccs2)[nH+]1", "proton_affinity_ev": 9.943}
{"substituent": "aminomethyl", "molecule": "CN(C)c1nccc(CN)n1", "product": "CN(C)c1nccc(CN)[nH+]1", "proton_affinity_ev": 10.252}
{"substituent": "nitro", "molecule": "CN(C)c1nccc([N+](=O)[O-])n1", "product": "CN(C)c1nccc([N+](=O)[O-])[nH+]1", "proton_affinity_ev": 9.319}
{"substituent": "acetyl", "molecule": "CC(=O)c1ccnc(N(C)C)n1", "product": "CC(=O)c1ccnc(N(C)C)[nH+]1", "proton_affinity_ev": 9.894}
{"substituent": "hydroxy", "molecule": "CN(C)c1nccc(O)n1", "product": "CN(C)c1nccc(O)[nH+]1", "proton_affinity_ev": 9.623}
{"substituent": "benzyl", "molecule": "CN(C)c1nccc(Cc2ccccc2)n1", "product": "CN(C)c1nccc(Cc2ccccc2)[nH+]1", "proton_affinity_ev": 10.180}
{"substituent": "phenyl", "molecule": "CN(C)c1nccc(-c2ccccc2)n1", "product": "CN(C)c1nccc(-c2ccccc2)[nH+]1", "proton_affinity_ev": 10.030}